Conformers (computed, isolated molecules, atoms numbered as in the SMILES, hydrogens last, ±0.004 eV):

O=[N+]([O-])[C@]1(Br)CCS[C@]1(Cl)/N=N/c1nnon1

conformer: shape | relative energy (eV)
- 1: O1-N2-C4-Br5 85°; S8-C9-N11-N12 101°; N11-N12-C13-N14 0° | 0.000
- 2: O1-N2-C4-Br5 107°; S8-C9-N11-N12 15°; N11-N12-C13-N14 3° | 0.042
- 3: O1-N2-C4-Br5 88°; S8-C9-N11-N12 101°; N11-N12-C13-N14 161° | 0.058
- 4: O1-N2-C4-Br5 -72°; S8-C9-N11-N12 14°; N11-N12-C13-N14 -172° | 0.095
- 5: O1-N2-C4-Br5 108°; S8-C9-N11-N12 15°; N11-N12-C13-N14 168° | 0.095

O=[N+]([O-])[C@]1(Br)CCS[C@@]1(Cl)/N=N/c1nnon1

- 1: O1-N2-C4-Br5 108°; S8-C9-N11-N12 -103°; N11-N12-C13-N14 2° | 0.000
- 2: O1-N2-C4-Br5 -37°; S8-C9-N11-N12 -109°; N11-N12-C13-N14 -1° | 0.030
- 3: O1-N2-C4-Br5 121°; S8-C9-N11-N12 -28°; N11-N12-C13-N14 -4° | 0.053
- 4: O1-N2-C4-Br5 -47°; S8-C9-N11-N12 19°; N11-N12-C13-N14 7° | 0.162

NNc1cc[nH]n1

- 1: H8-N1-N2-C3 -87°; N1-N2-C3-C4 -166° | 0.000
- 2: H8-N1-N2-C3 -87°; N1-N2-C3-C4 34° | 0.048
- 3: H8-N1-N2-C3 -88°; N1-N2-C3-C4 -37° | 0.072

Sc1ccc(C2CC2)o1

- 1: H10-S1-C2-C3 -107°; C4-C5-C6-C7 -21° | 0.000
- 2: H10-S1-C2-C3 -6°; C4-C5-C6-C7 -92° | 0.086
- 3: H10-S1-C2-C3 -179°; C4-C5-C6-C7 -35° | 0.127